Calculated enthalpies of homolysis of CN(C)CN(C)[N+](=O)[O-] (gas phase, 298.15 K, ±0.5 kcal/mol)

| bond | radicals formed | enthalpy of homolysis (kcal/mol) |
| --- | --- | --- |
| N-N | C[N]CN(C)C + O=[N+][O-] | 47.1 |
| C-N | C[N]C + [CH2]N(C)[N+](=O)[O-] | 74.2 |
| C-N | methyl radical, [CH3] + C[N]CN(C)[N+](=O)[O-] | 78.9 |
| C-N | [CH2]N(C)C + C[N][N+](=O)[O-] | 78.9 |
| C-N | CN(C)C[N][N+](=O)[O-] + methyl radical, [CH3] | 83.9 |
| C-H | CN(C)[CH]N(C)[N+](=O)[O-] + hydrogen atom, [H] | 92.4 |
| C-H | [CH2]N(C)CN(C)[N+](=O)[O-] + hydrogen atom, [H] | 93.8 |
| C-H | [CH2]N(CN(C)C)[N+](=O)[O-] + hydrogen atom, [H] | 94.4 |